## Bonds broken and formed (calculated, gas phase, 298.15 K, bond dissociation enthalpies in kcal/mol, ±0.5 kcal/mol)

COCOC(=O)CC=O + OO (hydrogen peroxide) → COCOC(=O)CC(=O)O + O (water); broken C-H in COCOC(=O)CC=O 89.5, O-O in OO (hydrogen peroxide) 50.1; formed C-O in COCOC(=O)CC(=O)O 109.2, H-O in O (water) 118.6; ΔH 139.6 - 227.8 = -88.2 kcal/mol